Calculated enthalpies of isomers (gas phase, 298.15 K)

**C7H11NO (±0.008 eV)**

{"isomer": "C=C(C)[C@H]1N[C@@H]1[C@@H]1CO1", "enthalpy_above_the_lowest_of_these_ev": 0.000}
{"isomer": "C=C(C)[C@H]1N[C@@H]1[C@H]1CO1", "enthalpy_above_the_lowest_of_these_ev": 0.027}
{"isomer": "C=C(C)[C@H]1N[C@H]1[C@@H]1CO1", "enthalpy_above_the_lowest_of_these_ev": 0.043}
{"isomer": "C=C(C)[C@H]1N[C@H]1[C@H]1CO1", "enthalpy_above_the_lowest_of_these_ev": 0.069}

**C5H9ClF2S (±0.018 eV)**

{"isomer": "CS[C@H](Cl)CCC(F)F", "enthalpy_above_the_lowest_of_these_ev": 0.000}
{"isomer": "CSCC[C@H](Cl)C(F)F", "enthalpy_above_the_lowest_of_these_ev": 0.073}